# Calculated bond lengths and angles (isolated molecules, atoms numbered as in the SMILES, hydrogens last)

## C[C@H](c1ncsn1)[C@H]1C[C@@H](NC(=O)NC2CC2)[C@H](F)[C@@H](F)O1

{"bond": "C1-C2", "length_angstrom": 1.526}
{"bond": "C2-C3", "length_angstrom": 1.498}
{"bond": "C3:N4", "length_angstrom": 1.372}
{"bond": "N4:C5", "length_angstrom": 1.306}
{"bond": "C5:S6", "length_angstrom": 1.702}
{"bond": "S6:N7", "length_angstrom": 1.647}
{"bond": "C2-C8", "length_angstrom": 1.525}
{"bond": "C8-C9", "length_angstrom": 1.519}
{"bond": "C9-C10", "length_angstrom": 1.524}
{"bond": "C10-N11", "length_angstrom": 1.451}
{"bond": "N11-C12", "length_angstrom": 1.375}
{"bond": "C12=O13", "length_angstrom": 1.219}
{"bond": "C12-N14", "length_angstrom": 1.376}
{"bond": "N14-C15", "length_angstrom": 1.426}
{"bond": "C15-C16", "length_angstrom": 1.508}
{"bond": "C16-C17", "length_angstrom": 1.502}
{"bond": "C10-C18", "length_angstrom": 1.512}
{"bond": "C18-F19", "length_angstrom": 1.388}
{"bond": "C18-C20", "length_angstrom": 1.515}
{"bond": "C20-F21", "length_angstrom": 1.359}
{"bond": "C20-O22", "length_angstrom": 1.387}
{"bond": "N7:C3", "length_angstrom": 1.316}
{"bond": "O22-C8", "length_angstrom": 1.432}
{"bond": "C17-C15", "length_angstrom": 1.496}

{"angle": "C1-C2-C3", "value_degrees": 110.7}
{"angle": "C1-C2-C8", "value_degrees": 111.6}
{"angle": "C3-C2-C8", "value_degrees": 109.0}
{"angle": "C2-C3-N4", "value_degrees": 119.5}
{"angle": "C2-C3-N7", "value_degrees": 121.5}
{"angle": "N4-C3-N7", "value_degrees": 119.0}
{"angle": "C3-N4-C5", "value_degrees": 108.3}
{"angle": "N4-C5-S6", "value_degrees": 112.4}
{"angle": "C5-S6-N7", "value_degrees": 92.6}
{"angle": "S6-N7-C3", "value_degrees": 107.7}
{"angle": "C2-C8-C9", "value_degrees": 113.2}
{"angle": "C2-C8-O22", "value_degrees": 106.3}
{"angle": "C9-C8-O22", "value_degrees": 109.7}
{"angle": "C8-C9-C10", "value_degrees": 109.9}

## C[C@H](c1ncsn1)[C@H]1C[C@@H](NC(=O)NC2CC2)[C@@H](F)[C@@H](F)O1

{"bond": "C1-C2", "length_angstrom": 1.526}
{"bond": "C2-C3", "length_angstrom": 1.498}
{"bond": "C3:N4", "length_angstrom": 1.372}
{"bond": "N4:C5", "length_angstrom": 1.306}
{"bond": "C5:S6", "length_angstrom": 1.703}
{"bond": "S6:N7", "length_angstrom": 1.647}
{"bond": "C2-C8", "length_angstrom": 1.525}
{"bond": "C8-C9", "length_angstrom": 1.520}
{"bond": "C9-C10", "length_angstrom": 1.527}
{"bond": "C10-N11", "length_angstrom": 1.445}
{"bond": "N11-C12", "length_angstrom": 1.373}
{"bond": "C12=O13", "length_angstrom": 1.219}
{"bond": "C12-N14", "length_angstrom": 1.376}
{"bond": "N14-C15", "length_angstrom": 1.426}
{"bond": "C15-C16", "length_angstrom": 1.496}
{"bond": "C16-C17", "length_angstrom": 1.502}
{"bond": "C10-C18", "length_angstrom": 1.515}
{"bond": "C18-F19", "length_angstrom": 1.387}
{"bond": "C18-C20", "length_angstrom": 1.517}
{"bond": "C20-F21", "length_angstrom": 1.358}
{"bond": "C20-O22", "length_angstrom": 1.385}
{"bond": "N7:C3", "length_angstrom": 1.316}
{"bond": "O22-C8", "length_angstrom": 1.430}
{"bond": "C17-C15", "length_angstrom": 1.508}

{"angle": "C1-C2-C3", "value_degrees": 110.7}
{"angle": "C1-C2-C8", "value_degrees": 111.6}
{"angle": "C3-C2-C8", "value_degrees": 109.1}
{"angle": "C2-C3-N4", "value_degrees": 119.6}
{"angle": "C2-C3-N7", "value_degrees": 121.4}
{"angle": "N4-C3-N7", "value_degrees": 119.0}
{"angle": "C3-N4-C5", "value_degrees": 108.3}
{"angle": "N4-C5-S6", "value_degrees": 112.4}
{"angle": "C5-S6-N7", "value_degrees": 92.6}
{"angle": "S6-N7-C3", "value_degrees": 107.8}
{"angle": "C2-C8-C9", "value_degrees": 113.1}
{"angle": "C2-C8-O22", "value_degrees": 106.3}
{"angle": "C9-C8-O22", "value_degrees": 109.8}
{"angle": "C8-C9-C10", "value_degrees": 110.4}

## NCc1ccnc(Cc2ccccc2)c1

{"bond": "N1-C2", "length_angstrom": 1.458}
{"bond": "C2-C3", "length_angstrom": 1.507}
{"bond": "C3:C4", "length_angstrom": 1.393}
{"bond": "C4:C5", "length_angstrom": 1.386}
{"bond": "C5:N6", "length_angstrom": 1.337}
{"bond": "N6:C7", "length_angstrom": 1.337}
{"bond": "C7-C8", "length_angstrom": 1.506}
{"bond": "C8-C9", "length_angstrom": 1.511}
{"bond": "C9:C10", "length_angstrom": 1.396}
{"bond": "C10:C11", "length_angstrom": 1.389}
{"bond": "C11:C12", "length_angstrom": 1.392}
{"bond": "C12:C13", "length_angstrom": 1.389}
{"bond": "C13:C14", "length_angstrom": 1.392}
{"bond": "C7:C15", "length_angstrom": 1.395}
{"bond": "C15:C3", "length_angstrom": 1.388}
{"bond": "C14:C9", "length_angstrom": 1.392}

{"angle": "N1-C2-C3", "value_degrees": 111.9}
{"angle": "C2-C3-C4", "value_degrees": 120.5}
{"angle": "C2-C3-C15", "value_degrees": 122.0}
{"angle": "C4-C3-C15", "value_degrees": 117.5}
{"angle": "C3-C4-C5", "value_degrees": 119.0}
{"angle": "C4-C5-N6", "value_degrees": 123.9}
{"angle": "C5-N6-C7", "value_degrees": 117.2}
{"angle": "N6-C7-C8", "value_degrees": 116.5}
{"angle": "N6-C7-C15", "value_degrees": 122.9}
{"angle": "C8-C7-C15", "value_degrees": 120.5}
{"angle": "C7-C8-C9", "value_degrees": 111.4}
{"angle": "C8-C9-C10", "value_degrees": 120.2}
{"angle": "C8-C9-C14", "value_degrees": 120.9}
{"angle": "C10-C9-C14", "value_degrees": 118.9}